A relaxed molecule: calculated positions (nm); atoms in the order of the SMILES, hydrogens last

21
C9H8FNO2
O 0.0080 -0.3244 0.3603
C -0.0287 -0.2485 0.2763
C -0.1737 -0.2187 0.2437
F -0.2531 -0.2930 0.3266
O 0.0649 -0.1818 0.2023
N 0.0069 -0.0955 0.1063
C 0.1001 -0.0374 0.0412
C 0.0698 0.0581 -0.0652
C -0.0615 0.0905 -0.1012
C -0.0848 0.1820 -0.2025
C 0.0220 0.2421 -0.2689
C 0.1526 0.2103 -0.2337
C 0.1763 0.1185 -0.1319
H -0.1951 -0.2444 0.1402
H -0.1946 -0.1129 0.2585
H 0.2041 -0.0588 0.0644
H -0.1438 0.0434 -0.0494
H -0.1862 0.2068 -0.2302
H 0.0032 0.3135 -0.3479
H 0.2356 0.2566 -0.2849
H 0.2778 0.0934 -0.1041

Bonds of each atom but hydrogen, with their lengths:
O1: C2 0.1190
C2: O1 0.1190, C3 0.1516, O5 0.1367
C3: C2 0.1516, F4 0.1367, H14 0.1088, H15 0.1089
F4: C3 0.1367
O5: C2 0.1367, N6 0.1415
N6: O5 0.1415, C7 0.1277
C7: N6 0.1277, C8 0.1461, H16 0.1087
C8: C7 0.1461, C9 0.1399, C13 0.1394
C9: C8 0.1399, C10 0.1385, H17 0.1081
C10: C9 0.1385, C11 0.1394, H18 0.1080
C11: C10 0.1394, C12 0.1389, H19 0.1081
C12: C11 0.1389, C13 0.1391, H20 0.1080
C13: C8 0.1394, C12 0.1391, H21 0.1082

Double bonds: O1=C2, N6=C7
Aromatic bonds: C8:C9, C8:C13, C9:C10, C10:C11, C11:C12, C12:C13

N6=C7 E: O5 and C8 on opposite sides

SMILES: O=C(CF)O/N=C/c1ccccc1